Calculated isomers (isolated molecules, 298.15 K):

**C7H15NO (±0.19 kcal/mol)**

| isomer | relative enthalpy (kcal/mol) |
| --- | --- |
| CO[C@H]1N[C@@H]1C(C)(C)C | 0.0 |
| CO[C@H]1N[C@H]1C(C)(C)C | 3.2 |

**C8H7NO (±0.5 kcal/mol)**

| isomer | relative enthalpy (kcal/mol) |
| --- | --- |
| c1c[nH]c(-c2ccco2)c1 | 0.0 |
| CC(=C=O)c1ccncc1 | 3.9 |
| C/C(=C\C#N)c1ccco1 | 8.1 |
| N#COCc1ccccc1 | 8.2 |
| C#CCc1cc(O)ccn1 | 22.7 |
| C#Cc1cncc(OC)c1 | 37.1 |
| C1=N[C@H]1Oc1ccccc1 | 37.2 |
| [O-][N+]#CCc1ccccc1 | 42.1 |

**C10H19NOSSi (±0.6 kcal/mol)**

| isomer | relative enthalpy (kcal/mol) |
| --- | --- |
| CSC[Si@](C)(CCCO)c1cc[nH]c1 | 0.0 |
| C=C[C@H](NC(C)=O)S/C=C/[Si](C)(C)C | 3.5 |

**C8H19NOSi (±0.2 kcal/mol)**

| isomer | relative enthalpy (kcal/mol) |
| --- | --- |
| CN(C)[C@H](O)/C=C/[Si](C)(C)C | 0.0 |
| CN(C)[C@H](O)/C=C\[Si](C)(C)C | 1.7 |

**C15H22O (±0.3 kcal/mol)**

| isomer | relative enthalpy (kcal/mol) |
| --- | --- |
| COc1ccc([C@H]2CC[C@@H](C(C)C)C2)cc1 | 0.0 |
| COc1ccc([C@H]2CC[C@H](C(C)C)C2)cc1 | 0.2 |

**C6H5N3O (±0.5 kcal/mol)**

| isomer | relative enthalpy (kcal/mol) |
| --- | --- |
| Oc1cnc2nc[nH]c2c1 | 0.0 |
| N#Cc1cc(/C=N\O)c[nH]1 | 45.6 |
| C=Cc1nncc(C=O)n1 | 49.6 |
| N#COCc1ccnnc1 | 57.7 |

**C7H7NO (±0.19 kcal/mol)**

| isomer | relative enthalpy (kcal/mol) |
| --- | --- |
| C=C(C=O)/C=C/CC#N | 0.0 |
| C=C(C=O)/C=C\CC#N | 1.5 |

**C5H6N2S (±0.18 kcal/mol)**

| isomer | relative enthalpy (kcal/mol) |
| --- | --- |
| CS/N=C/C=C\C#N | 0.0 |
| CS/N=C/C=C/C#N | 0.2 |
| CS/N=C\C=C\C#N | 1.9 |
| CS/N=C\C=C/C#N | 2.0 |